## Computed geometry (isolated molecules, Å, at the energy minimum)

### O=CC/N=C\C[N+](=O)[O-], C4H6N2O3

Rotational constants (GHz): 3.459, 0.874, 0.852

15
O=CC/N=C\C[N+](=O)[O-] C4H6N2O3
O 0.30 -1.95 1.14
N 1.23 2.14 -0.10
H -2.04 -1.72 -0.98
C 0.81 0.76 0.28
O 1.56 2.33 -1.26
O 1.19 2.99 0.77
C -0.30 -2.20 0.13
C -1.14 -1.20 -0.63
H -0.25 -3.20 -0.33
C -0.68 0.78 0.55
N -1.55 -0.05 0.15
H 1.10 0.11 -0.53
H 1.34 0.51 1.19
H -0.57 -0.93 -1.52
H -1.02 1.62 1.15

### O=[N+]([O-])C/C=N/CC(F)(F)F, C4H5F3N2O2

Rotational constants (GHz): 3.478, 0.382, 0.371

16
O=[N+]([O-])C/C=N/CC(F)(F)F C4H5F3N2O2
O 2.26 -2.30 -0.47
N 2.02 -2.21 0.73
H 1.88 -0.44 1.79
H -1.92 0.11 -1.60
C -1.16 0.68 -1.07
H 0.43 -1.45 1.84
N -0.64 -0.11 0.03
H -0.39 1.01 -1.77
H 1.29 0.11 -0.70
F -2.31 2.66 -1.54
C 1.20 -1.05 1.20
C -1.84 1.92 -0.53
F -0.98 2.68 0.16
F -2.86 1.63 0.28
C 0.61 -0.28 0.06
O 2.40 -2.98 1.59

### O=[N+]([O-])C/C=N\CC(F)(F)F, C4H5F3N2O2

Rotational constants (GHz): 2.671, 0.489, 0.472

16
O=[N+]([O-])C/C=N\CC(F)(F)F C4H5F3N2O2
C 0.08 -1.35 -0.06
H 0.60 -1.04 0.84
N -1.14 0.82 -0.26
F 1.66 1.04 -0.84
H -1.76 -0.87 -1.15
O -1.06 -3.26 -0.72
F 0.56 2.86 -1.22
C -1.01 -0.41 -0.51
O -0.43 -3.11 1.36
H 0.79 -1.50 -0.88
N -0.52 -2.69 0.22
C -0.17 1.50 0.57
H -0.65 2.36 1.04
F 1.83 2.72 0.51
C 0.97 2.04 -0.26
H 0.27 0.88 1.36